Conformers of C#C[C@@H](NCN)C(=O)O, computed (isolated molecules, atoms numbered as in the SMILES, hydrogens last, ±0.004 eV):

conformer	shape	relative energy (eV)
1	C2-C3-N4-C5 33°; C3-N4-C5-N6 56°; N4-C5-N6-H15 -116°; C2-C3-C7-O8 98°; C3-C7-O9-H17 4°; hydrogen bond O9-H···N6 1.73 Å	0.000
2	C2-C3-N4-C5 -170°; C3-N4-C5-N6 69°; N4-C5-N6-H15 68°; C2-C3-C7-O8 -105°; C3-C7-O9-H17 -178°	0.016
3	C2-C3-N4-C5 45°; C3-N4-C5-N6 180°; N4-C5-N6-H15 165°; C2-C3-C7-O8 29°; C3-C7-O9-H17 6°; hydrogen bond O9-H···N4 1.92 Å	0.038
4	C2-C3-N4-C5 -173°; C3-N4-C5-N6 176°; N4-C5-N6-H15 70°; C2-C3-C7-O8 -100°; C3-C7-O9-H17 -177°	0.040
5	C2-C3-N4-C5 -155°; C3-N4-C5-N6 179°; N4-C5-N6-H15 -168°; C2-C3-C7-O8 83°; C3-C7-O9-H17 -4°; hydrogen bond O9-H···N4 1.94 Å	0.043